Distorted molecules: calculated positions (bohr) and forces (hartree/bohr, ±0.00018); atoms in the order of the SMILES, hydrogens last

C#CC[C@@H]1CC[C@@H]1C(F)F

Energy above the relaxed shape: 0.1532 hartree

Positions:
C1 -1.200 -1.208 4.817
C2 -0.920 -2.113 2.955
C3 -0.462 -3.109 0.435
C4 0.921 -1.362 -1.386
C5 3.345 -0.071 -0.207
C6 1.645 2.602 -0.506
C7 -0.139 1.342 -1.947
C8 -2.780 1.593 -1.316
F9 -3.511 4.025 -1.971
F10 -4.438 0.005 -2.873
H11 -1.296 -0.426 6.934
H12 0.857 -5.165 0.656
H13 -2.076 -3.768 -0.134
H14 1.346 -2.490 -3.203
H15 4.985 0.117 -1.389
H16 4.014 -0.576 1.519
H17 2.716 4.541 -0.825
H18 0.605 2.691 1.839
H19 0.021 1.712 -4.032
H20 -3.618 1.242 0.804

Forces:
C1 -0.0358 0.1342 0.3104
C2 0.0458 -0.1073 -0.2337
C3 0.1189 -0.0270 0.0437
C4 0.0294 -0.0147 -0.0231
C5 -0.0416 0.0576 -0.0634
C6 0.0810 0.0403 0.1602
C7 -0.0421 -0.0704 -0.0874
C8 -0.1039 0.0111 0.0195
F9 0.0022 -0.0122 0.0074
F10 0.0386 0.0213 0.0246
H11 -0.0001 -0.0230 -0.0687
H12 -0.0339 0.0618 -0.0046
H13 -0.0935 -0.0350 -0.0475
H14 -0.0081 0.0181 0.0295
H15 0.0033 -0.0073 -0.0152
H16 0.0074 -0.0149 0.0561
H17 -0.0310 -0.0440 -0.0014
H18 0.0337 0.0075 -0.0684
H19 -0.0040 -0.0031 0.0161
H20 0.0335 0.0069 -0.0538

OB(O)C[C@@H](O)C(F)F

Energy above the relaxed shape: 0.1321 hartree

Positions:
O1 -1.164 -3.986 -2.256
B2 -1.564 -3.110 -0.027
O3 -3.293 -4.194 1.422
C4 -0.960 -0.414 0.956
C5 1.398 0.780 -0.193
O6 1.442 0.796 -2.811
C7 2.319 3.261 0.746
F8 0.043 5.132 0.101
F9 4.333 4.135 -0.321
H10 -0.705 -2.570 -3.403
H11 -3.766 -5.477 0.924
H12 -2.538 0.744 1.024
H13 -0.797 -0.199 3.228
H14 3.048 -0.396 0.418
H15 0.150 2.115 -3.660
H16 2.334 3.609 2.889

Forces:
O1 0.0250 -0.0009 -0.0864
B2 -0.0293 0.0490 0.0483
O3 0.1097 0.3008 0.1582
C4 0.0566 0.0178 0.0655
C5 0.0200 -0.0097 0.0191
O6 -0.0459 0.0352 -0.0621
C7 -0.0860 0.0555 0.0485
F8 0.0485 -0.0328 0.0055
F9 0.0132 0.0047 -0.0129
H10 0.0063 -0.0252 0.0158
H11 -0.1315 -0.3403 -0.1294
H12 -0.0363 0.0270 -0.0240
H13 0.0090 -0.0214 -0.0455
H14 -0.0106 -0.0026 -0.0115
H15 0.0469 -0.0441 0.0443
H16 0.0043 -0.0129 -0.0335